## Bonds broken and formed (computed, isolated molecules, 298.15 K, bond dissociation enthalpies in kcal/mol, from a machine-learned potential, ±0.5 kcal/mol)

NCc1ncccc1F + ammonia (N) -> NCN + 3-fluoropyridine (Fc1cccnc1): ΔH 10.3 kcal/mol
  broken: C-C in NCc1ncccc1F 93.1, N-H in ammonia (N) 107.2
  formed: C-N in NCN 81.9, C-H in 3-fluoropyridine (Fc1cccnc1) 108.1